## Conformers of CSC[P@@H]Cl (calculated, gas phase, atoms numbered as in the SMILES, hydrogens last, from a machine-learned potential, ±0.1 kcal/mol)

conformer: shape | relative energy (kcal/mol)
- 1: C1-S2-C3-P4 -82°; S2-C3-P4-Cl5 -172° | 0.00
- 2: C1-S2-C3-P4 90°; S2-C3-P4-Cl5 -163° | 0.50
- 3: C1-S2-C3-P4 73°; S2-C3-P4-Cl5 79° | 1.89
- 4: C1-S2-C3-P4 -82°; S2-C3-P4-Cl5 87° | 2.47
- 5: C1-S2-C3-P4 -177°; S2-C3-P4-Cl5 -167° | 2.67